Computed positions (Å) and forces (eV/Å, ±0.009), a distorted molecule. Atoms in the order of the SMILES, hydrogens last

C[C@H](CN)OC(=O)CCO

Energy above the relaxed shape: 3.935 eV

atom x y z Fx Fy Fz
C1 0.885 -0.534 2.472 -1.269 -2.282 -0.859
C2 0.965 -0.887 0.868 -4.391 14.377 5.778
C3 1.782 0.377 0.353 -0.098 -3.176 -0.862
N4 1.045 1.541 0.330 -1.295 6.097 0.714
O5 -0.389 -0.715 0.490 1.281 -2.482 -2.196
C6 -0.508 -1.153 -0.783 4.070 -2.413 -2.795
O7 0.489 -1.655 -1.550 -5.085 2.641 4.496
C8 -1.828 -0.850 -1.294 -2.157 -0.377 -0.872
C9 -1.817 0.602 -1.723 -0.765 0.482 -4.921
O10 -1.707 1.572 -0.722 -6.926 -0.797 -3.063
H11 0.349 0.317 2.900 -0.077 0.404 -1.218
H12 1.861 -0.490 2.903 0.701 -0.434 0.246
H13 0.280 -1.381 2.864 0.779 0.273 0.254
H14 1.478 -1.624 0.772 4.851 -9.423 -1.800
H15 2.692 0.380 0.893 1.098 0.072 0.710
H16 2.002 0.202 -0.680 0.486 -0.377 -0.653
H17 0.870 2.111 1.243 0.599 -1.974 -1.791
H18 1.513 2.291 -0.283 -0.915 -1.766 1.144
H19 -2.108 -1.512 -2.157 0.578 0.793 0.663
H20 -2.704 -0.852 -0.621 0.918 -0.655 0.473
H21 -2.828 0.701 -2.345 1.812 0.386 1.727
H22 -1.047 0.646 -2.659 -1.097 0.507 2.395
H23 -0.887 1.598 -0.445 6.900 0.125 2.435